Computed positions (pm), relaxed molecules. Atoms in no particular order

atom x y z
O1 278.0 -383.2 -168.2
H2 -1.4 -300.1 -89.5
C3 -75.3 142.6 18.2
H4 -90.3 -29.6 -107.3
H5 23.3 -199.3 165.4
C6 -73.0 375.4 84.8
C7 -12.7 28.3 -56.9
C8 167.5 -351.3 -205.2
H9 130.4 -5.9 99.6
H10 232.4 -103.6 -94.0
N11 -293.6 551.6 292.2
C12 156.1 -161.7 -40.9
H13 -28.2 473.6 81.0
O14 -28.1 -137.4 112.4
C15 79.9 -248.0 -140.5
C16 -188.0 354.6 160.9
C17 -246.4 463.5 233.5
H18 -234.7 24.7 99.5
O19 108.9 -407.8 -311.8
H20 54.7 67.6 -133.2
H21 170.4 -474.4 -345.2
H22 272.2 -305.1 15.4
H23 34.9 -187.8 -219.4
C24 -17.6 269.4 14.4
H25 -335.6 212.7 225.1
C26 65.4 -65.2 34.3
O27 216.2 -240.6 60.2
H28 71.4 285.9 -45.1
C29 -190.3 123.1 94.9
C30 -246.6 227.9 165.9

SMILES: N#Cc1ccc(C[C@@H](O)[C@@H](O)CC(=O)O)cc1

atom x y z
C1 -37.7 78.3 -107.0
H2 263.6 -31.5 -181.1
H3 44.7 -76.5 -229.1
H4 -297.9 -30.0 -39.9
C5 52.5 -141.7 -22.3
H6 57.3 127.3 -86.6
S7 -97.0 216.8 127.2
C8 210.7 -30.9 133.1
C9 -133.1 102.4 4.3
H10 -268.2 239.4 299.1
C11 187.1 -84.5 13.0
C12 -15.7 -68.8 -138.7
H13 387.4 -50.8 -56.9
H14 -12.4 -139.0 65.4
H15 308.0 -192.4 -127.4
H16 -111.7 -115.6 -160.6
Br17 -101.3 169.2 -270.6
H18 307.7 9.7 158.2
H19 -415.5 58.8 177.8
C20 292.7 -89.8 -93.5
H21 64.3 -246.6 -50.8
C22 -254.9 43.7 26.3
H23 133.6 -26.8 208.8
C24 -319.0 92.3 143.3
C25 -244.5 186.9 208.1

SMILES: C=C(C)CC[C@@H](Br)c1cccs1

atom x y z
C1 84.0 47.2 61.7
H2 -21.7 296.3 -140.7
C3 197.8 -176.3 122.6
H4 221.6 7.1 222.2
C5 -211.0 209.8 -231.1
H6 -220.3 207.3 -339.5
H7 -1.6 146.7 -235.5
H8 65.3 -67.1 244.0
C9 -41.1 -4.4 -10.5
C10 -125.6 111.2 -60.6
H11 -188.9 -118.1 37.8
H12 -266.2 295.5 -192.7
C13 253.9 -265.5 230.0
H14 -157.8 169.6 25.8
H15 159.0 69.7 -14.1
O16 -10.2 -84.0 -121.1
H17 302.9 -351.4 185.3
H18 65.3 -139.6 -96.3
H19 323.7 -210.7 293.3
O20 198.3 -211.2 6.0
C21 -245.7 81.0 -153.1
C22 141.2 -44.6 168.9
H23 -344.3 74.0 -107.7
C24 -69.0 203.0 -171.0
H25 58.3 141.4 110.4
H26 -225.9 -7.6 -213.2
H27 172.2 -299.3 293.8
O28 -114.6 -79.8 85.3

SMILES: CC(=O)CCC(O)(O)C1CCC1